Computed geometry (gas phase, Å, at the energy minimum):

C1CCC[C@H]2[C@H](CC1)CC[C@@H]1OCC[C@H]21, C14H24O:

Rotational constants (GHz): 0.943, 0.478, 0.401

39
C1CCC[C@H]2[C@H](CC1)CC[C@@H]1OCC[C@H]21
H 0.9649 0.8497 -2.3438
O 1.7960 2.4027 0.4169
H 0.9602 -2.8066 1.1106
H -3.8147 -0.7823 0.6655
H 1.2998 -1.5547 -1.0121
C 0.6119 3.1223 0.0753
H -2.4737 0.3246 0.7771
C 2.1453 1.5554 -0.6770
C -1.1488 -0.3300 -1.4461
H 3.8093 0.7920 0.4110
H -2.1177 -2.1896 -0.8601
C -2.3181 -1.1186 -0.8362
C -2.7275 -0.7225 0.5885
H -0.4408 -2.7477 0.0855
H 0.4295 3.1647 -2.0869
H -1.5704 0.5805 -1.8774
H -0.3160 -0.5823 2.1607
C 2.1231 -0.5428 0.6765
H 0.8381 4.1868 -0.0033
H -0.7411 -0.8933 -2.2917
C -0.6397 -1.5939 1.9034
C 0.0213 0.0949 -0.5519
H -0.9760 2.4739 -1.2808
H 1.7810 -0.0184 1.5718
H -0.4324 -2.1996 2.7871
C 0.1098 2.5411 -1.2524
C 2.9676 0.3998 -0.1612
H -2.4620 -2.6400 1.4932
H -3.1712 -0.9704 -1.5008
H -0.1094 2.9838 0.8825
H -0.3765 0.5683 0.3519
C 0.8106 1.1793 -1.3128
C 0.9177 -1.0662 -0.1052
H 3.3796 -0.1371 -1.0203
H 2.7312 2.1327 -1.4050
H 2.7295 -1.3871 1.0111
C -2.1532 -1.6089 1.6939
C 0.1913 -2.1332 0.7256
H -2.6285 -1.3273 2.6368

C1CCC[C@H]2[C@H](CC1)CC[C@@H]1OCC[C@@H]21, C14H24O:

Rotational constants (GHz): 1.144, 0.396, 0.328

39
C1CCC[C@H]2[C@H](CC1)CC[C@@H]1OCC[C@@H]21
H 1.2695 -1.8508 1.8455
C 2.7562 -2.2378 -0.2892
C -0.2050 0.2377 0.7967
C -0.7723 2.0808 -1.6150
H 2.3334 0.0143 1.1018
C -3.7126 1.6962 0.4124
H 3.2714 -2.9117 -0.9774
H -1.8930 0.2659 -1.2875
C -1.8074 1.2710 -0.8526
H 4.0583 -0.6172 -0.7589
O -3.0924 1.8854 -0.8667
H 0.7387 -2.4179 -1.0477
H 0.8003 2.6147 -0.2148
H 1.3165 -3.7915 -0.1532
H 2.6735 -0.7247 -1.8209
C -1.4305 1.1465 0.6111
C -2.7806 0.7968 1.2252
C -0.5889 -1.2356 0.9333
H 0.2930 0.5365 1.7256
C 2.2619 0.2620 0.0405
H -1.0572 3.1319 -1.5599
C 2.9833 -0.8090 -0.7745
H -4.7001 1.2596 0.2657
H 0.5463 -0.2493 -1.1516
H 2.7894 1.2114 -0.0780
H -3.0260 -0.2502 1.0500
H 1.3922 2.0152 -1.7447
H -1.1839 -1.5380 0.0642
H -2.8465 0.9931 2.2944
C 0.7897 0.4757 -0.3680
H 0.1179 -3.1244 1.5787
C 0.6166 1.8666 -0.9913
C 1.3030 -2.7005 -0.1555
H -0.7683 1.8001 -2.6686
H -1.1672 2.1547 0.9504
H -3.8324 2.6735 0.8853
C 0.5552 -2.2389 1.1147
H -1.2479 -1.3290 1.7989
H 3.2460 -2.3631 0.6814

NNc1ccc([C@H](O)[C@H]2C[C@H]3COCC[C@@H]3N2)cc1, C14H21N3O2:

Rotational constants (GHz): 0.491, 0.266, 0.211

40
NNc1ccc([C@H](O)[C@H]2C[C@H]3COCC[C@@H]3N2)cc1
H -0.3684 1.6429 2.9464
H -0.9589 -0.2533 -0.2280
C 0.4105 1.3276 2.2700
H -3.2980 -0.5750 -2.1464
H 3.2915 -0.4547 2.2455
C 0.3915 1.7114 0.9341
C 0.7440 -0.7469 -2.1509
N -0.9670 0.9884 -1.8868
H -1.1152 -1.4118 -3.0173
C 1.4502 0.5336 2.7531
N 0.7139 0.8088 5.0020
C -2.8454 -0.5733 -1.1511
C 2.4691 0.1484 1.8799
H 0.5875 1.1089 -3.3021
H -3.9932 -2.3055 -0.5117
H -2.5878 -1.9319 0.5002
H -0.4210 2.3310 0.5807
C -2.9602 -1.9669 -0.5318
O 0.9148 3.0205 -1.6171
H -0.4140 -3.5126 -1.8863
H -1.5170 1.0962 -2.7312
N 1.4832 0.0676 4.0770
O -2.2457 -2.9542 -1.2582
H 2.4277 -0.1139 4.3849
C 0.4554 0.7725 -2.2730
C -0.6496 -1.3497 -2.0270
C 1.3893 1.3145 0.0463
C -0.8518 -2.6804 -1.3385
C -1.3717 -0.2635 -1.2434
H -0.4132 -2.6537 -0.3315
H 2.3649 1.6301 -1.8120
H -0.0481 2.9759 -1.5638
H -3.3778 0.1495 -0.5303
H 1.3199 -0.9548 -1.2474
H 3.2394 0.2381 -0.1099
H 1.2603 1.5523 5.4219
H 1.3051 -1.1215 -3.0054
C 1.3476 1.6872 -1.4174
H 0.4056 0.1807 5.7285
C 2.4325 0.5376 0.5483

NNc1ccc([C@H](O)[C@H]2C[C@@H]3COCC[C@H]3N2)cc1, C14H21N3O2:

Rotational constants (GHz): 1.019, 0.151, 0.144

40
NNc1ccc([C@H](O)[C@H]2C[C@@H]3COCC[C@H]3N2)cc1
C 0.5854 0.6221 0.8969
N 2.2551 -4.0160 -3.1900
C 0.9934 -1.7409 0.1258
H -1.6035 5.0275 1.1007
C -1.5572 3.3127 2.4074
H -2.2572 2.6326 2.8953
H 1.6117 0.9011 0.6385
H 3.0564 -1.1397 0.2342
H 0.7756 -4.8921 -4.1664
H -0.9904 -0.4975 2.2810
C 2.3252 -1.7375 -0.2967
C 0.0898 -2.5423 -0.5584
H 1.2832 -1.0000 2.0967
C 1.8196 -3.2979 -2.0700
H -2.1781 1.2317 0.8729
H 3.7735 -2.4836 -1.6880
H 0.8470 1.6782 2.6640
C -0.3722 0.9898 -0.2664
H -1.4351 3.5959 -0.8907
C -2.1546 2.9225 -0.4048
N 1.5516 -5.1736 -3.5838
H -3.0662 4.8420 2.0812
C -1.4272 1.8677 0.3964
N 0.0866 1.3955 2.0597
H -0.9396 -2.5679 -0.2321
H 0.0650 3.2484 1.0287
H -0.2354 -3.9237 -2.1629
O -3.0094 3.6624 0.4581
C -2.3125 4.2990 1.5162
C 2.7364 -2.4985 -1.3765
H -2.7988 2.4946 -1.1700
H 3.2420 -4.2119 -3.1693
H 0.1689 1.5505 -1.0303
C -0.6320 2.5343 1.5012
C 0.5704 -0.8642 1.2715
O -0.7254 -1.2232 1.7004
C 0.4930 -3.3159 -1.6456
H -0.7904 0.1016 -0.7346
H -1.0157 3.8636 3.1796
H 1.1711 -5.6474 -2.7698

CCOc1ccc(CN[C@H]2SC[C@H](CCO)[C@H]2S)nc1Cl, C14H21ClN2O2S2:

Rotational constants (GHz): 0.433, 0.120, 0.112

42
CCOc1ccc(CN[C@H]2SC[C@H](CCO)[C@H]2S)nc1Cl
C -1.0455 -1.4358 0.6447
H 0.1737 -1.1083 4.4743
H 2.8399 3.5650 -1.7632
C 1.7601 1.0730 -2.2062
H 0.7069 -1.4840 2.8484
H 3.7226 5.4659 -3.1214
C -0.0746 -0.4695 -2.1056
S -0.4893 0.3244 0.9386
C 1.2661 -0.1972 -1.9108
C -0.1407 -3.1318 3.8993
C -0.4556 1.6514 -2.8610
H 0.6687 -3.3752 4.5914
C -1.1879 0.4002 2.6178
H 2.8034 1.2985 -2.0489
H -2.1446 -1.0900 3.8582
H 0.0586 -2.5183 -1.4972
N -1.6452 -1.7074 -0.6284
H 2.4172 5.2341 -4.2926
C 0.8886 2.0369 -2.6885
H -0.1638 -2.0716 0.7320
O 1.2183 3.3030 -3.0111
H -2.1234 0.9562 2.5980
C 2.6957 5.1268 -3.2468
H -1.0898 -3.3857 4.3835
H -1.9962 -2.8405 1.9541
Cl -1.5711 2.8175 -3.4783
H 3.2257 3.0422 -3.4136
C -1.4073 -1.0518 3.0517
H 2.0433 5.7578 -2.6475
N -0.9197 0.4595 -2.5881
C -0.7110 -1.7866 -1.7458
H -2.3565 -1.0128 -0.8309
H -0.4849 0.9131 3.2722
H -1.2623 -2.1563 -2.6099
C -0.0972 -1.6541 3.5678
S -3.6793 -1.1828 1.5762
H 1.9242 -0.9578 -1.5147
H -3.9803 -2.0519 0.6057
O 0.0162 -3.8728 2.6907
H -0.0098 -4.8074 2.9013
C 2.5754 3.6872 -2.8168
C -1.9684 -1.7629 1.8214